# Conformers, calculated (gas phase, atoms numbered as in the SMILES, hydrogens last, machine-learned potential, ±0.1 kcal/mol)

## C[C@@]1(/C(C#N)=C/N)C[C@@H]([C@H](O)[C@@H]2CNCN2)N1C#N

conformer: shape | energy above the lowest (kcal/mol)
1: C1-C2-C3-C4 62°; C3-C6-N7-H24 164°; C8-C9-C10-O11 42°; C9-C10-O11-H30 -168°; C9-C10-C12-C13 -71°; hydrogen bond O11-H···N16 2.19 Å | 0.00
2: C1-C2-C3-C4 61°; C3-C6-N7-H24 164°; C8-C9-C10-O11 -60°; C9-C10-O11-H30 -81°; C9-C10-C12-C13 -172°; hydrogen bond O11-H···N16 2.09 Å | 0.46
3: C1-C2-C3-C4 177°; C3-C6-N7-H24 163°; C8-C9-C10-O11 40°; C9-C10-O11-H30 -87°; C9-C10-C12-C13 -167°; hydrogen bond O11-H···N16 2.07 Å | 1.39
4: C1-C2-C3-C4 62°; C3-C6-N7-H24 12°; C8-C9-C10-O11 45°; C9-C10-O11-H30 88°; C9-C10-C12-C13 -168°; hydrogen bond N16-H···O11 2.23 Å | 1.92
5: C1-C2-C3-C4 60°; C3-C6-N7-H24 -13°; C8-C9-C10-O11 47°; C9-C10-O11-H30 86°; C9-C10-C12-C13 -70° | 2.14

## C[C@@]1(/C(C#N)=C/N)C[C@@H]([C@H](O)[C@H]2CNCN2)N1C#N

1: C1-C2-C3-C4 61°; C3-C6-N7-H24 -13°; C8-C9-C10-O11 43°; C9-C10-O11-H30 87°; C9-C10-C12-C13 73° | 0.00
2: C1-C2-C3-C4 61°; C3-C6-N7-H24 -13°; C8-C9-C10-O11 48°; C9-C10-O11-H30 85°; C9-C10-C12-C13 -177° | 0.05
3: C1-C2-C3-C4 63°; C3-C6-N7-H24 12°; C8-C9-C10-O11 48°; C9-C10-O11-H30 85°; C9-C10-C12-C13 -176° | 0.50
4: C1-C2-C3-C4 178°; C3-C6-N7-H24 13°; C8-C9-C10-O11 50°; C9-C10-O11-H30 84°; C9-C10-C12-C13 -176° | 0.55
5: C1-C2-C3-C4 63°; C3-C6-N7-H24 12°; C8-C9-C10-O11 47°; C9-C10-O11-H30 86°; C9-C10-C12-C13 -176° | 0.91

## C[C@@]1(/C(C#N)=C/N)C[C@H]([C@H](O)[C@@H]2CNCN2)N1C#N

1: C1-C2-C3-C4 172°; C3-C6-N7-H24 165°; C8-C9-C10-O11 69°; C9-C10-O11-H30 -89°; C9-C10-C12-C13 -158°; hydrogen bond O11-H···N16 2.05 Å | 0.00
2: C1-C2-C3-C4 46°; C3-C6-N7-H24 -11°; C8-C9-C10-O11 -42°; C9-C10-O11-H30 -87°; C9-C10-C12-C13 -157°; hydrogen bond O11-H···N16 2.01 Å | 0.24
3: C1-C2-C3-C4 32°; C3-C6-N7-H24 -10°; C8-C9-C10-O11 -43°; C9-C10-O11-H30 -166°; C9-C10-C12-C13 -69°; hydrogen bond O11-H···N16 2.18 Å | 0.62
4: C1-C2-C3-C4 1°; C3-C6-N7-H24 -11°; C8-C9-C10-O11 -49°; C9-C10-O11-H30 -161°; C9-C10-C12-C13 -73°; hydrogen bond O11-H···N16 2.09 Å | 2.95
5: C1-C2-C3-C4 57°; C3-C6-N7-H24 11°; C8-C9-C10-O11 -164°; C9-C10-O11-H30 -76°; C9-C10-C12-C13 -165°; hydrogen bond O11-H···N16 2.17 Å | 3.38

## F/C=C/Oc1ccccc1

1: C2-C3-O4-C5 137°; C3-O4-C5-C6 161° | 0.00
2: C2-C3-O4-C5 0°; C3-O4-C5-C6 90° | 1.43

## OCCc1nn[nH]n1

1: H9-O1-C2-C3 62°; O1-C2-C3-C4 -68°; C2-C3-C4-N5 30°; hydrogen bond O1-H···N5 2.12 Å | 0.00
2: H9-O1-C2-C3 -64°; O1-C2-C3-C4 67°; C2-C3-C4-N5 157°; hydrogen bond O1-H···N8 2.18 Å | 0.86
3: H9-O1-C2-C3 179°; O1-C2-C3-C4 -179°; C2-C3-C4-N5 78° | 2.48
4: H9-O1-C2-C3 59°; O1-C2-C3-C4 59°; C2-C3-C4-N5 72° | 2.56
5: H9-O1-C2-C3 -68°; O1-C2-C3-C4 -179°; C2-C3-C4-N5 86° | 2.75

## C=C[C@@H](C[C@H](C=C)[S@@](C)=O)[C@@H]1CO1

1: C1-C2-C3-C4 124°; C2-C3-C4-C5 -61°; C3-C4-C5-C6 -66°; C4-C5-C6-C7 124°; C4-C5-S8-C9 -165° | 0.00
2: C1-C2-C3-C4 106°; C2-C3-C4-C5 71°; C3-C4-C5-C6 -76°; C4-C5-C6-C7 130°; C4-C5-S8-C9 -164° | 0.77
3: C1-C2-C3-C4 117°; C2-C3-C4-C5 -58°; C3-C4-C5-C6 -62°; C4-C5-C6-C7 -42°; C4-C5-S8-C9 -172° | 1.39
4: C1-C2-C3-C4 120°; C2-C3-C4-C5 178°; C3-C4-C5-C6 -168°; C4-C5-C6-C7 122°; C4-C5-S8-C9 -174° | 1.65
5: C1-C2-C3-C4 137°; C2-C3-C4-C5 -82°; C3-C4-C5-C6 61°; C4-C5-C6-C7 125°; C4-C5-S8-C9 -156° | 1.69